Dissociation curves (calculated, isolated molecules, molecules kept rigid in the shapes that they have in contact, zero with the same shapes far apart, ±0.004 eV)

**CC(N)=O and CNC(C)=O, H···O**

distance (Å): interaction energy (eV)
- 1.51: -0.206
- 1.71: -0.430
- 1.91: -0.479
- 2.11: -0.452
- 2.31: -0.399
- 2.61: -0.312
- 2.91: -0.239
- 3.41: -0.154
- 3.91: -0.102
- 4.91: -0.050
- 5.91: -0.028
- 7.91: -0.012

**O[C@@H](S)C1CC1 and CC#N, S···C**

- 3.15: -0.195
- 3.35: -0.304
- 3.55: -0.330
- 3.75: -0.314
- 3.95: -0.279
- 4.25: -0.221
- 4.55: -0.170
- 5.05: -0.108
- 5.55: -0.070
- 6.55: -0.032
- 7.55: -0.016
- 9.55: -0.006